**Computed conformers (isolated molecules, atoms numbered as in the SMILES, hydrogens last, ±0.004 eV)**

CO[C@H](C)OC#Cc1cc(C(=O)O/C=N/O)c2ccnc(N)c2c1

conformer	shape	ΔE (eV)
1	C1-O2-C3-C4 -172°; O2-C3-O5-C6 -163°; C9-C10-C11-O12 -166°; C10-C11-O13-C14 -177°; C11-O13-C14-N15 -180°	0.000
2	C1-O2-C3-C4 -172°; O2-C3-O5-C6 -162°; C9-C10-C11-O12 -167°; C10-C11-O13-C14 -177°; C11-O13-C14-N15 -179°	0.018
3	C1-O2-C3-C4 -175°; O2-C3-O5-C6 -100°; C9-C10-C11-O12 -164°; C10-C11-O13-C14 -178°; C11-O13-C14-N15 -180°	0.030
4	C1-O2-C3-C4 -174°; O2-C3-O5-C6 -98°; C9-C10-C11-O12 179°; C10-C11-O13-C14 -179°; C11-O13-C14-N15 178°	0.030
5	C1-O2-C3-C4 53°; O2-C3-O5-C6 -59°; C9-C10-C11-O12 -25°; C10-C11-O13-C14 180°; C11-O13-C14-N15 -177°	0.110

C1C[C@H]2CCSC[C@H]2CCN1

conformer	shape	ΔE (eV)
1	C2 on C3 equatorial; C9 on C8 axial	0.000
2	C2 on C3 equatorial; C9 on C8 axial	0.020
3	C2 on C3 axial; C9 on C8 equatorial	0.060
4	C2 on C3 equatorial; C9 on C8 axial	0.140
5	differs in other angles	0.148

C1C[C@H]2CCSC[C@@H]2CCN1

conformer	shape	ΔE (eV)
1	C2 on C3 equatorial; C9 on C8 equatorial	0.000
2	differs in other angles	0.100
3	differs in other angles	0.158
4	differs in other angles	0.190
5	differs in other angles	0.212

C#C[C@H](C=C)OC/C=C/C(=O)OC

conformer	shape	ΔE (eV)
1	C2-C3-C4-C5 1°; C2-C3-O6-C7 59°; C3-O6-C7-C8 173°; O6-C7-C8-C9 -2°; C8-C9-C10-O11 0°	0.000
2	C2-C3-C4-C5 -128°; C2-C3-O6-C7 -68°; C3-O6-C7-C8 178°; O6-C7-C8-C9 -4°; C8-C9-C10-O11 -2°	0.014
3	C2-C3-C4-C5 -128°; C2-C3-O6-C7 -73°; C3-O6-C7-C8 -81°; O6-C7-C8-C9 -7°; C8-C9-C10-O11 0°	0.020
4	C2-C3-C4-C5 1°; C2-C3-O6-C7 61°; C3-O6-C7-C8 177°; O6-C7-C8-C9 -1°; C8-C9-C10-O11 178°	0.032
5	C2-C3-C4-C5 122°; C2-C3-O6-C7 -167°; C3-O6-C7-C8 179°; O6-C7-C8-C9 0°; C8-C9-C10-O11 0°	0.039